## Effects of one substituent (computed, isolated molecules, 298.15 K, machine-learned potential, ±0.03 eV)

### Bond dissociation enthalpy

| substituent | molecule | product | bond dissociation enthalpy (eV) |
| --- | --- | --- | --- |
| cyano | Cc1ccc(CC(=O)CC#N)cc1 | Cc1ccc(C[C]=O)cc1 + [CH2]C#N | 3.313 |
| carbamoyl | Cc1ccc(CC(=O)CC(N)=O)cc1 | Cc1ccc(C[C]=O)cc1 + [CH2]C(N)=O | 3.558 |
| silyl | Cc1ccc(CC(=O)C[SiH3])cc1 | Cc1ccc(C[C]=O)cc1 + [CH2][SiH3] | 3.642 |
| cyclobutyl | Cc1ccc(CC(=O)CC2CCC2)cc1 | Cc1ccc(C[C]=O)cc1 + [CH2]C1CCC1 | 3.648 |
| H | CC(=O)Cc1ccc(C)cc1 | [CH3] + Cc1ccc(C[C]=O)cc1 | 3.680 |
| difluoromethyl | Cc1ccc(CC(=O)CC(F)F)cc1 | Cc1ccc(C[C]=O)cc1 + [CH2]C(F)F | 3.704 |

| substituent | molecule | product | bond dissociation enthalpy (eV) |
| --- | --- | --- | --- |
| H | NC(=O)c1ccncn1 | NC(=O)c1[c]cncn1 + [H] | 5.059 |
| isopropyl | CC(C)c1nccc(C(N)=O)n1 | CC(C)c1nc[c]c(C(N)=O)n1 + [H] | 5.073 |
| ethyl | CCc1nccc(C(N)=O)n1 | CCc1nc[c]c(C(N)=O)n1 + [H] | 5.074 |
| tert-butyl | CC(C)(C)c1nccc(C(N)=O)n1 | CC(C)(C)c1nc[c]c(C(N)=O)n1 + [H] | 5.074 |
| methyl | Cc1nccc(C(N)=O)n1 | Cc1nc[c]c(C(N)=O)n1 + [H] | 5.076 |
| benzyl | NC(=O)c1ccnc(Cc2ccccc2)n1 | NC(=O)c1[c]cnc(Cc2ccccc2)n1 + [H] | 5.076 |
| aminomethyl | NCc1nccc(C(N)=O)n1 | NCc1nc[c]c(C(N)=O)n1 + [H] | 5.079 |
| acetyl | CC(=O)c1nccc(C(N)=O)n1 | CC(=O)c1nc[c]c(C(N)=O)n1 + [H] | 5.079 |
| methoxycarbonyl | COC(=O)c1nccc(C(N)=O)n1 | COC(=O)c1nc[c]c(C(N)=O)n1 + [H] | 5.080 |
| vinyl | C=Cc1nccc(C(N)=O)n1 | C=Cc1nc[c]c(C(N)=O)n1 + [H] | 5.081 |
| formyl | NC(=O)c1ccnc(C=O)n1 | NC(=O)c1[c]cnc(C=O)n1 + [H] | 5.083 |
| cyclopropyl | NC(=O)c1ccnc(C2CC2)n1 | NC(=O)c1[c]cnc(C2CC2)n1 + [H] | 5.084 |
| ethynyl | C#Cc1nccc(C(N)=O)n1 | C#Cc1nc[c]c(C(N)=O)n1 + [H] | 5.084 |
| phenyl | NC(=O)c1ccnc(-c2ccccc2)n1 | NC(=O)c1[c]cnc(-c2ccccc2)n1 + [H] | 5.085 |
| carbamoyl | NC(=O)c1ccnc(C(N)=O)n1 | NC(=O)c1[c]cnc(C(N)=O)n1 + [H] | 5.089 |
| methylthio | CSc1nccc(C(N)=O)n1 | CSc1nc[c]c(C(N)=O)n1 + [H] | 5.097 |
| methylsulfonyl | CS(=O)(=O)c1nccc(C(N)=O)n1 | CS(=O)(=O)c1nc[c]c(C(N)=O)n1 + [H] | 5.098 |
| hydroxymethyl | NC(=O)c1ccnc(CO)n1 | NC(=O)c1[c]cnc(CO)n1 + [H] | 5.098 |
| trifluoromethyl | NC(=O)c1ccnc(C(F)(F)F)n1 | NC(=O)c1[c]cnc(C(F)(F)F)n1 + [H] | 5.098 |
| cyano | N#Cc1nccc(C(N)=O)n1 | N#Cc1nc[c]c(C(N)=O)n1 + [H] | 5.101 |
| mercapto | NC(=O)c1ccnc(S)n1 | NC(=O)c1[c]cnc(S)n1 + [H] | 5.101 |
| bromo | NC(=O)c1ccnc(Br)n1 | NC(=O)c1[c]cnc(Br)n1 + [H] | 5.103 |
| carboxy | NC(=O)c1ccnc(C(=O)O)n1 | NC(=O)c1[c]cnc(C(=O)O)n1 + [H] | 5.106 |
| chloro | NC(=O)c1ccnc(Cl)n1 | NC(=O)c1[c]cnc(Cl)n1 + [H] | 5.111 |
| acetoxy | CC(=O)Oc1nccc(C(N)=O)n1 | CC(=O)Oc1nc[c]c(C(N)=O)n1 + [H] | 5.113 |
| dimethylamino | CN(C)c1nccc(C(N)=O)n1 | CN(C)c1nc[c]c(C(N)=O)n1 + [H] | 5.116 |
| amino | NC(=O)c1ccnc(N)n1 | NC(=O)c1[c]cnc(N)n1 + [H] | 5.119 |
| methoxy | COc1nccc(C(N)=O)n1 | COc1nc[c]c(C(N)=O)n1 + [H] | 5.123 |
| nitro | NC(=O)c1ccnc([N+](=O)[O-])n1 | NC(=O)c1[c]cnc([N+](=O)[O-])n1 + [H] | 5.124 |
| acetamido | CC(=O)Nc1nccc(C(N)=O)n1 | CC(=O)Nc1nc[c]c(C(N)=O)n1 + [H] | 5.128 |
| hydroxy | NC(=O)c1ccnc(O)n1 | NC(=O)c1[c]cnc(O)n1 + [H] | 5.130 |
| fluoro | NC(=O)c1ccnc(F)n1 | NC(=O)c1[c]cnc(F)n1 + [H] | 5.136 |

### Deprotonation enthalpy

| substituent | molecule | product | deprotonation enthalpy (eV) |
| --- | --- | --- | --- |
| nitro | O=C(CO)C[N+](=O)[O-] | O=C([CH-]O)C[N+](=O)[O-] | 14.900 |
| methylsulfonyl | CS(=O)(=O)CC(=O)CO | CS(=O)(=O)CC(=O)[CH-]O | 14.907 |
| carbamoyl | NC(=O)CC(=O)CO | NC(=O)CC(=O)[CH-]O | 14.978 |
| cyano | N#CCC(=O)CO | N#CCC(=O)[CH-]O | 15.033 |
| methylsulfinyl | CS(=O)CC(=O)CO | CS(=O)CC(=O)[CH-]O | 15.074 |
| 4-cyanophenyl | N#Cc1ccc(CC(=O)CO)cc1 | N#Cc1ccc(CC(=O)[CH-]O)cc1 | 15.090 |
| bromo | O=C(CO)CBr | O=C([CH-]O)CBr | 15.142 |
| dihydroxyboryl | O=C(CO)CB(O)O | O=C([CH-]O)CB(O)O | 15.145 |
| trifluoromethoxy | O=C(CO)COC(F)(F)F | O=C([CH-]O)COC(F)(F)F | 15.157 |
| acetamido | CC(=O)NCC(=O)CO | CC(=O)NCC(=O)[CH-]O | 15.168 |
| trifluoromethyl | O=C(CO)CC(F)(F)F | O=C([CH-]O)CC(F)(F)F | 15.195 |
| hydroxymethyl | O=C(CO)CCO | O=C([CH-]O)CCO | 15.202 |
| acetyl | CC(=O)CC(=O)CO | CC(=O)CC(=O)[CH-]O | 15.232 |
| chloro | O=C(CO)CCl | O=C([CH-]O)CCl | 15.237 |
| 4-pyridyl | O=C(CO)Cc1ccncc1 | O=C([CH-]O)Cc1ccncc1 | 15.252 |
| mercapto | O=C(CO)CS | O=C([CH-]O)CS | 15.253 |
| 4-chlorophenyl | O=C(CO)Cc1ccc(Cl)cc1 | O=C([CH-]O)Cc1ccc(Cl)cc1 | 15.297 |
| hydroxy | O=C(CO)CO | O=C([CH-]O)CO | 15.323 |
| acetoxy | CC(=O)OCC(=O)CO | CC(=O)OCC(=O)[CH-]O | 15.339 |
| 4-fluorophenyl | O=C(CO)Cc1ccc(F)cc1 | O=C([CH-]O)Cc1ccc(F)cc1 | 15.358 |
| fluoro | O=C(CO)CF | O=C([CH-]O)CF | 15.403 |
| methoxycarbonyl | COC(=O)CC(=O)CO | COC(=O)CC(=O)[CH-]O | 15.433 |
| methylthio | CSCC(=O)CO | CSCC(=O)[CH-]O | 15.442 |
| propargyl | C#CCCC(=O)CO | C#CCCC(=O)[CH-]O | 15.458 |
| dimethylphosphino | CP(C)CC(=O)CO | CP(C)CC(=O)[CH-]O | 15.467 |
| ethynyl | C#CCC(=O)CO | C#CCC(=O)[CH-]O | 15.468 |
| phenyl | O=C(CO)Cc1ccccc1 | O=C([CH-]O)Cc1ccccc1 | 15.472 |
| benzyl | O=C(CO)CCc1ccccc1 | O=C([CH-]O)CCc1ccccc1 | 15.472 |
| amino | NCC(=O)CO | NCC(=O)[CH-]O | 15.507 |
| methoxy | COCC(=O)CO | COCC(=O)[CH-]O | 15.509 |
| aminomethyl | NCCC(=O)CO | NCCC(=O)[CH-]O | 15.531 |
| isopropenyl | C=C(C)CC(=O)CO | C=C(C)CC(=O)[CH-]O | 15.545 |
| dimethylamino | CN(C)CC(=O)CO | CN(C)CC(=O)[CH-]O | 15.564 |
| vinyl | C=CCC(=O)CO | C=CCC(=O)[CH-]O | 15.564 |
| tert-butyl | CC(C)(C)CC(=O)CO | CC(C)(C)CC(=O)[CH-]O | 15.573 |
| cyclopropyl | O=C(CO)CC1CC1 | O=C([CH-]O)CC1CC1 | 15.606 |
| isopropyl | CC(C)CC(=O)CO | CC(C)CC(=O)[CH-]O | 15.623 |
| ethyl | CCCC(=O)CO | CCCC(=O)[CH-]O | 15.660 |
| methyl | CCC(=O)CO | CCC(=O)[CH-]O | 15.710 |
| H | CC(=O)CO | CC(=O)[CH-]O | 15.745 |